Electron affinities of radicals, computed (isolated molecules, 298.15 K, ±0.6 kcal/mol)

| radical | anion | electron affinity (kcal/mol) |
| --- | --- | --- |
| [CH2]C(=O)OCOC(=O)c1cccc(C=C)c1 | C=Cc1cccc(C(=O)OCOC([CH2-])=O)c1 | 51.1 |